Computed reaction enthalpies from bond strengths (gas phase, 298.15 K, bond dissociation enthalpies in kJ/mol, from a machine-learned potential, ±3 kJ/mol)

C#CC(CF)CCCc1ccccc1 + O (water) -> OCCc1ccccc1 ((2-hydroxyethyl)benzene) + C#CC(C)CF; broken C-C in C#CC(CF)CCCc1ccccc1 382.3, O-H in O (water) 496.4; formed C-O in OCCc1ccccc1 ((2-hydroxyethyl)benzene) 400.5, C-H in C#CC(C)CF 430.7; ΔH 878.7 - 831.2 = 47.5 kJ/mol